Bond dissociation enthalpies (computed, gas phase, 298.15 K, from a machine-learned potential, ±2 kJ/mol):

NCc1c[nH]c2cc(CO)ccc12:

bond: radicals formed | bond dissociation enthalpy (kJ/mol)
C-H: NCc1[c][nH]c2cc(CO)ccc12 + [H] (hydrogen atom) | 498.2
C-H: NCc1c[nH]c2[c]c(CO)ccc12 + [H] (hydrogen atom) | 474.4
C-H: NCc1c[nH]c2cc(CO)[c]cc12 + [H] (hydrogen atom) | 472.8
C-H: NCc1c[nH]c2cc(CO)c[c]c12 + [H] (hydrogen atom) | 470.6
O-H: NCc1c[nH]c2cc(C[O])ccc12 + [H] (hydrogen atom) | 437.2
C-C: [CH2]N + OCc1ccc2[c]c[nH]c2c1 | 428.8
N-H: [NH]Cc1c[nH]c2cc(CO)ccc12 + [H] (hydrogen atom) | 419.5
C-C: NCc1c[nH]c2c[c]ccc12 + [CH2]O | 415.8
N-H: NCC1=C[N]c2cc(CO)ccc21 + [H] (hydrogen atom) | 379.3
C-H: NCc1c[nH]c2cc([CH]O)ccc12 + [H] (hydrogen atom) | 350.1
C-H: N[CH]c1c[nH]c2cc(CO)ccc12 + [H] (hydrogen atom) | 342.6
C-O: [CH2]c1ccc2c(CN)c[nH]c2c1 + [OH] (hydroxyl radical) | 337.9
C-N: [NH2] (amino radical) + [CH2]c1c[nH]c2cc(CO)ccc12 | 303.7

NC(=O)C=CCNc1c(OC(F)(F)F)cc(O)cc1B(O)O:

B-O: NC(=O)C=CCNc1c([B]O)cc(O)cc1OC(F)(F)F + [OH] (hydroxyl radical) | 622.8
C-F: NC(=O)C=CCNc1c(O[C](F)F)cc(O)cc1B(O)O + [F] (fluorine atom) | 543.4
C-B: NC(=O)C=CCNc1[c]cc(O)cc1OC(F)(F)F + O[B]O | 490.8
C-H: NC(=O)C=CCNc1c(OC(F)(F)F)[c]c(O)cc1B(O)O + [H] (hydrogen atom) | 484.5
O-H: NC(=O)C=CCNc1c(OC(F)(F)F)cc(O)cc1B([O])O + [H] (hydrogen atom) | 474.4
C-O: NC(=O)C=CCNc1c(OC(F)(F)F)c[c]cc1B(O)O + [OH] (hydroxyl radical) | 466.2
C-H: NC(=O)C=CCNc1c(B(O)O)[c]c(O)cc1OC(F)(F)F + [H] (hydrogen atom) | 465.8
C-H: NC(=O)[C]=CCNc1c(OC(F)(F)F)cc(O)cc1B(O)O + [H] (hydrogen atom) | 464.2
C-O: NC(=O)C=CCNc1[c]cc(O)cc1B(O)O + [O]C(F)(F)F | 461.4
N-H: [NH]C(=O)C=CCNc1c(OC(F)(F)F)cc(O)cc1B(O)O + [H] (hydrogen atom) | 454.9
C-H: NC(=O)C=[C]CNc1c(OC(F)(F)F)cc(O)cc1B(O)O + [H] (hydrogen atom) | 443.9
C-N: [NH]CC=CC(N)=O + OB(O)c1[c]c(OC(F)(F)F)cc(O)c1 | 413.3
C-N: [NH2] (amino radical) + O=[C]C=CCNc1c(OC(F)(F)F)cc(O)cc1B(O)O | 402.5
C-C: N[C]=O + [CH]=CCNc1c(OC(F)(F)F)cc(O)cc1B(O)O | 399.0
C-C: [CH]=CC(N)=O + [CH2]Nc1c(OC(F)(F)F)cc(O)cc1B(O)O | 389.6
N-H: NC(=O)C=CC[N]c1c(OC(F)(F)F)cc(O)cc1B(O)O + [H] (hydrogen atom) | 355.1
O-H: NC(=O)C=CCNc1c(OC(F)(F)F)cc([O])cc1B(O)O + [H] (hydrogen atom) | 349.0
C-H: NC(=O)C=C[CH]Nc1c(OC(F)(F)F)cc(O)cc1B(O)O + [H] (hydrogen atom) | 319.0
C-O: NC(=O)C=CCNc1c([O])cc(O)cc1B(O)O + F[C](F)F | 297.9
C-N: [CH2]C=CC(N)=O + [NH]c1c(OC(F)(F)F)cc(O)cc1B(O)O | 189.3

CC(C)C(O)C(=O)OCCc1ccccc1:

C-H: CC(C)C(O)C(=O)OCCc1[c]cccc1 + [H] (hydrogen atom) | 476.7
C-H: CC(C)C(O)C(=O)OCCc1cc[c]cc1 + [H] (hydrogen atom) | 476.4
C-H: CC(C)C(O)C(=O)OCCc1c[c]ccc1 + [H] (hydrogen atom) | 475.3
O-H: CC(C)C([O])C(=O)OCCc1ccccc1 + [H] (hydrogen atom) | 464.3
C-C: [CH2]COC(=O)C(O)C(C)C + [c]1ccccc1 (phenyl radical) | 439.7
C-O: CC(C)C(O)[C]=O + [O]CCc1ccccc1 | 431.6
C-H: [CH2]C(C)C(O)C(=O)OCCc1ccccc1 + [H] (hydrogen atom) | 429.3
C-H: CC(C)C(O)C(=O)O[CH]Cc1ccccc1 + [H] (hydrogen atom) | 418.3
C-H: C[C](C)C(O)C(=O)OCCc1ccccc1 + [H] (hydrogen atom) | 412.3
C-O: CC(C)C(O)C([O])=O + [CH2]Cc1ccccc1 | 393.9
C-C: CC(C)[CH]O + O=[C]OCCc1ccccc1 | 386.8
C-O: CC(C)[CH]C(=O)OCCc1ccccc1 + [OH] (hydroxyl radical) | 386.5
C-C: [CH3] (methyl radical) + C[CH]C(O)C(=O)OCCc1ccccc1 | 377.8
C-H: CC(C)C(O)C(=O)OC[CH]c1ccccc1 + [H] (hydrogen atom) | 376.5
C-H: CC(C)[C](O)C(=O)OCCc1ccccc1 + [H] (hydrogen atom) | 360.9
C-C: [CH2]OC(=O)C(O)C(C)C + [CH2]c1ccccc1 (benzyl radical) | 333.2
C-C: C[CH]C (isopropyl radical) + O=C([CH]O)OCCc1ccccc1 | 317.9

CC(Nc1ccccc1)C1OCCc2ccccc21:

C-H: CC(Nc1cc[c]cc1)C1OCCc2ccccc21 + [H] (hydrogen atom) | 475.4
C-H: CC(Nc1ccccc1)C1OCCc2c[c]ccc21 + [H] (hydrogen atom) | 472.0
C-H: CC(Nc1ccccc1)C1OCCc2cc[c]cc21 + [H] (hydrogen atom) | 471.9
C-H: CC(Nc1ccccc1)C1OCCc2[c]cccc21 + [H] (hydrogen atom) | 470.3
C-H: CC(Nc1c[c]ccc1)C1OCCc2ccccc21 + [H] (hydrogen atom) | 469.3
C-H: CC(Nc1[c]cccc1)C1OCCc2ccccc21 + [H] (hydrogen atom) | 467.0
C-H: CC(Nc1ccccc1)C1OCCc2ccc[c]c21 + [H] (hydrogen atom) | 466.3
C-H: [CH2]C(Nc1ccccc1)C1OCCc2ccccc21 + [H] (hydrogen atom) | 429.4
C-N: CC([NH])C1OCCc2ccccc21 + [c]1ccccc1 (phenyl radical) | 426.6
C-H: CC(Nc1ccccc1)C1O[CH]Cc2ccccc21 + [H] (hydrogen atom) | 404.5
C-H: C[C](Nc1ccccc1)C1OCCc2ccccc21 + [H] (hydrogen atom) | 386.7
N-H: CC([N]c1ccccc1)C1OCCc2ccccc21 + [H] (hydrogen atom) | 376.3
C-H: CC(Nc1ccccc1)C1OC[CH]c2ccccc21 + [H] (hydrogen atom) | 369.0
C-H: CC(Nc1ccccc1)[C]1OCCc2ccccc21 + [H] (hydrogen atom) | 342.0
C-C: [CH3] (methyl radical) + [CH](Nc1ccccc1)C1OCCc2ccccc21 | 336.8
C-N: C[CH]C1OCCc2ccccc21 + [NH]c1ccccc1 | 312.6
C-C: C[CH]Nc1ccccc1 + [CH]1OCCc2ccccc21 | 276.3

CN(C)c1ccncc1:

C-H: CN(C)c1[c]cncc1 + [H] (hydrogen atom) | 468.4
C-H: CN(C)c1c[c]ncc1 + [H] (hydrogen atom) | 447.9
C-N: C[N]C + [c]1ccncc1 | 405.0
C-H: [CH2]N(C)c1ccncc1 + [H] (hydrogen atom) | 379.8
C-N: [CH3] (methyl radical) + C[N]c1ccncc1 | 311.7

CCC(=O)C=CC(O)CO:

C-H: CCC(=O)[C]=CC(O)CO + [H] (hydrogen atom) | 454.4
O-H: CCC(=O)C=CC([O])CO + [H] (hydrogen atom) | 450.8
C-H: CCC(=O)C=[C]C(O)CO + [H] (hydrogen atom) | 447.3
O-H: CCC(=O)C=CC(O)C[O] + [H] (hydrogen atom) | 445.0
C-H: [CH2]CC(=O)C=CC(O)CO + [H] (hydrogen atom) | 427.0
C-C: [CH]=CC(=O)CC + O[CH]CO | 409.3
C-O: [CH2]C(O)C=CC(=O)CC + [OH] (hydroxyl radical) | 407.1
C-C: CC[C]=O + [CH]=CC(O)CO | 405.8
C-H: CCC(=O)C=CC(O)[CH]O + [H] (hydrogen atom) | 398.8
C-H: C[CH]C(=O)C=CC(O)CO + [H] (hydrogen atom) | 378.6
C-C: [CH3] (methyl radical) + [CH2]C(=O)C=CC(O)CO | 358.1
C-C: [CH2]C (ethyl radical) + O=[C]C=CC(O)CO | 353.1
C-O: CCC(=O)C=C[CH]CO + [OH] (hydroxyl radical) | 343.0
C-H: CCC(=O)C=C[C](O)CO + [H] (hydrogen atom) | 289.4
C-C: CCC(=O)C=C[CH]O + [CH2]O | 244.3

N=C(CF)c1ccc(N)cc1:

C-H: N=C(CF)c1c[c]c(N)cc1 + [H] (hydrogen atom) | 473.4
C-H: N=C(CF)c1[c]cc(N)cc1 + [H] (hydrogen atom) | 464.6
C-C: N=[C]CF + Nc1cc[c]cc1 | 446.5
C-N: N=C(CF)c1cc[c]cc1 + [NH2] (amino radical) | 440.9
C-F: [CH2]C(=N)c1ccc(N)cc1 + [F] (fluorine atom) | 433.0
N-H: [N]=C(CF)c1ccc(N)cc1 + [H] (hydrogen atom) | 393.0
N-H: [NH]c1ccc(C(=N)CF)cc1 + [H] (hydrogen atom) | 380.9
C-H: N=C([CH]F)c1ccc(N)cc1 + [H] (hydrogen atom) | 379.8
C-C: N=[C]c1ccc(N)cc1 + [CH2]F | 372.1

CSC(C)CC(C)(C)C:

C-H: [CH2]C(C)(C)CC(C)SC + [H] (hydrogen atom) | 425.5
C-H: [CH2]C(CC(C)(C)C)SC + [H] (hydrogen atom) | 418.8
C-H: CSC(C)[CH]C(C)(C)C + [H] (hydrogen atom) | 401.8
C-H: [CH2]SC(C)CC(C)(C)C + [H] (hydrogen atom) | 389.2
C-H: CS[C](C)CC(C)(C)C + [H] (hydrogen atom) | 377.6
C-C: CSC(C)C[C](C)C + [CH3] (methyl radical) | 354.6
C-C: [CH2]C(C)SC + C[C](C)C (tert-butyl radical) | 347.6
C-C: C[CH]SC + [CH2]C(C)(C)C | 334.7
C-C: CS[CH]CC(C)(C)C + [CH3] (methyl radical) | 332.3
C-S: [CH3] (methyl radical) + CC([S])CC(C)(C)C | 304.6
C-S: C[S] + C[CH]CC(C)(C)C | 291.3